Computed electron affinities of radicals (isolated molecules, 298.15 K, machine-learned potential, ±0.5 kcal/mol):

radical	anion	electron affinity (kcal/mol)
[CH2]C(=O)COC(=O)C(C)N	[CH2-]C(=O)COC(=O)C(C)N	54.4
CC(=O)[CH]OC(=O)C(C)N	CC(=O)[CH-]OC(=O)C(C)N	45.7
C[C](N)C(=O)OCC(C)=O	CC(=O)COC(=O)[C-](C)N	30.0
CC(=O)COC(=O)C(C)[NH]	CC(=O)COC(=O)C(C)[NH-]	36.7